## Heats of reaction, calculated (gas phase, 298.15 K, from a machine-learned potential, ±0.7 kcal/mol)

reaction: ΔH (kcal/mol)
- C#Cc1cc(C(=O)O)nc(C#N)n1 -> C#Cc1ccnc(C#N)n1 + O=C=O (carbon dioxide): -6.8
- C#Cc1cc(C(=O)O)nc(C#N)n1 + O[N+](=O)[O-] (nitric acid) -> C#Cc1nc(C#N)nc(C(=O)O)c1[N+](=O)[O-] + O (water): -15.0
- C#Cc1cc(C(=O)O)nc(C#N)n1 + ClCl (chlorine) -> C#Cc1nc(C#N)nc(C(=O)O)c1Cl + Cl (hydrogen chloride): -21.5
- C#Cc1cc(C(=O)O)nc(C#N)n1 + CO (methanol) -> C#Cc1cc(C(=O)OC)nc(C#N)n1 + O (water): -3.8
- C#Cc1cc(C(=O)O)nc(C#N)n1 + CN (methylamine) -> C#Cc1cc(C(=O)NC)nc(C#N)n1 + O (water): -12.4
- C#Cc1cc(C(=O)O)nc(C#N)n1 + O (water) -> C#Cc1cc(C(=O)O)nc(C(N)=O)n1: -25.0
- COC(=O)COC(=O)C(N)C1CC1 + C (methane) -> CCOC(=O)C(N)C1CC1 + COC=O (methyl formate): 6.1
- COC(=O)COC(=O)C(N)C1CC1 + [H][H] (hydrogen) -> CCCC(N)C(=O)OCC(=O)OC: -37.0
- COC(=O)COC(=O)C(N)C1CC1 + ClCl (chlorine) -> COC(=O)COC(=O)C(N)(Cl)C1CC1 + Cl (hydrogen chloride): -29.8
- COC(=O)COC(=O)C(N)C1CC1 + C (methane) -> CC(N)C1CC1 + COC(=O)COC=O: 8.7
- COC(=O)COC(=O)C(N)C1CC1 + ClCl (chlorine) -> NC(C(=O)OCC(=O)OCCl)C1CC1 + Cl (hydrogen chloride): -26.6
- COC(=O)COC(=O)C(N)C1CC1 + [H][H] (hydrogen) -> COC(=O)COC(=O)C(N)C(C)C: -37.9
- COC(=O)COC(=O)C(N)C1CC1 + O (water) -> CO (methanol) + NC(C(=O)OCC(=O)O)C1CC1: 5.3
- COC(=O)COC(=O)C(N)C1CC1 + O (water) -> COC(=O)CO + NC(C(=O)O)C1CC1: 1.6
- N#CC(N)(CCO)CC1CC1 + O (water) -> NC(=O)C(N)(CCO)CC1CC1: -16.7
- N#CC(N)(CCO)CC1CC1 -> C=CC(N)(C#N)CC1CC1 + O (water): 10.4
- N#CC(N)(CCO)CC1CC1 + [H][H] (hydrogen) -> CC(C)CC(N)(C#N)CCO: -35.5
- N#CC(N)(CCO)CC1CC1 -> N#CC(N)(CC=O)CC1CC1 + [H][H] (hydrogen): 19.2
- N#CC(N)(CCO)CC1CC1 + [H][H] (hydrogen) -> CCCCC(N)(C#N)CCO: -34.9
- N#CC(N)(CCO)CC1CC1 + ClCl (chlorine) -> N#CC(N)(CCO)C(Cl)C1CC1 + Cl (hydrogen chloride): -28.6
- N#CC(N)(CCO)CC1CC1 + C (methane) -> CC(N)(C#N)CCO + CC1CC1 (methylcyclopropane): 3.2
- N#CC(N)(CCO)CC1CC1 + ClCl (chlorine) -> N#CC(N)(CC(O)Cl)CC1CC1 + Cl (hydrogen chloride): -32.9
- C=Cc1ccc(C2CC2)cn1 + [H][H] (hydrogen) -> C=Cc1ccc(CCC)cn1: -35.6
- C=Cc1ccc(C2CC2)cn1 + Cl (hydrogen chloride) -> ClCCc1ccc(C2CC2)cn1: -12.9
- C=Cc1ccc(C2CC2)cn1 + O[N+](=O)[O-] (nitric acid) -> C=Cc1cc([N+](=O)[O-])c(C2CC2)cn1 + O (water): -26.1
- C=Cc1ccc(C2CC2)cn1 + Cl (hydrogen chloride) -> CC(Cl)c1ccc(C2CC2)cn1: -14.2
- C=Cc1ccc(C2CC2)cn1 + [H][H] (hydrogen) -> CCc1ccc(C2CC2)cn1: -27.7
- C=Cc1ccc(C2CC2)cn1 + [H][H] (hydrogen) -> C=Cc1ccc(C(C)C)cn1: -36.6
- C=Cc1ccc(C2CC2)cn1 + Br (hydrogen bromide) -> CC(Br)c1ccc(C2CC2)cn1: -16.1